## Conformers of C=CC[C@@H]1C[C@@H]1/C=C\c1ccc(Cl)cc1, computed (gas phase, atoms numbered as in the SMILES, hydrogens last, machine-learned potential, ±0.4 kJ/mol)

conformer: shape | energy above the lowest (kJ/mol)
- 1: C1-C2-C3-C4 115°; C2-C3-C4-C5 150°; C5-C6-C7-C8 167°; C7-C8-C9-C10 36° | 0.00
- 2: C1-C2-C3-C4 -119°; C2-C3-C4-C5 -87°; C5-C6-C7-C8 171°; C7-C8-C9-C10 34° | 2.92
- 3: C1-C2-C3-C4 5°; C2-C3-C4-C5 -86°; C5-C6-C7-C8 170°; C7-C8-C9-C10 35° | 3.34
- 4: C1-C2-C3-C4 2°; C2-C3-C4-C5 157°; C5-C6-C7-C8 155°; C7-C8-C9-C10 -142° | 3.37
- 5: C1-C2-C3-C4 121°; C2-C3-C4-C5 -88°; C5-C6-C7-C8 170°; C7-C8-C9-C10 36° | 4.36